## Effects of one substituent (calculated, isolated molecules, 298.15 K, ±2 kJ/mol)

### Bond dissociation enthalpy

{"substituent": "phenyl", "molecule": "NCCCCc1ccccc1", "product": "[CH2]N + [CH2]CCc1ccccc1", "bond_dissociation_enthalpy_kj_per_mol": 343}
{"substituent": "methylthio", "molecule": "CSCCCCN", "product": "[CH2]CCSC + [CH2]N", "bond_dissociation_enthalpy_kj_per_mol": 343}
{"substituent": "phosphonooxy", "molecule": "NCCCCOP(=O)(O)O", "product": "[CH2]N + [CH2]CCOP(=O)(O)O", "bond_dissociation_enthalpy_kj_per_mol": 372}
{"substituent": "carbamoyl", "molecule": "NCCCCC(N)=O", "product": "[CH2]N + [CH2]CCC(N)=O", "bond_dissociation_enthalpy_kj_per_mol": 348}
{"substituent": "bromo", "molecule": "NCCCCBr", "product": "[CH2]N + [CH2]CCBr", "bond_dissociation_enthalpy_kj_per_mol": 346}
{"substituent": "cyano", "molecule": "N#CCCCCN", "product": "[CH2]CCC#N + [CH2]N", "bond_dissociation_enthalpy_kj_per_mol": 347}
{"substituent": "acetamido", "molecule": "CC(=O)NCCCCN", "product": "[CH2]CCNC(C)=O + [CH2]N", "bond_dissociation_enthalpy_kj_per_mol": 347}
{"substituent": "mercapto", "molecule": "NCCCCS", "product": "[CH2]N + [CH2]CCS", "bond_dissociation_enthalpy_kj_per_mol": 342}
{"substituent": "cyclopropyl", "molecule": "NCCCCC1CC1", "product": "[CH2]N + [CH2]CCC1CC1", "bond_dissociation_enthalpy_kj_per_mol": 342}
{"substituent": "carboxy", "molecule": "NCCCCC(=O)O", "product": "[CH2]N + [CH2]CCC(=O)O", "bond_dissociation_enthalpy_kj_per_mol": 344}
{"substituent": "tert-butyl", "molecule": "CC(C)(C)CCCCN", "product": "[CH2]CCC(C)(C)C + [CH2]N", "bond_dissociation_enthalpy_kj_per_mol": 342}
{"substituent": "nitroamino", "molecule": "NCCCCN[N+](=O)[O-]", "product": "[CH2]N + [CH2]CCN[N+](=O)[O-]", "bond_dissociation_enthalpy_kj_per_mol": 358}
{"substituent": "ethynyl", "molecule": "C#CCCCCN", "product": "C#CCC[CH2] + [CH2]N", "bond_dissociation_enthalpy_kj_per_mol": 344}
{"substituent": "methyl", "molecule": "CCCCCN", "product": "[CH2]CCC + [CH2]N", "bond_dissociation_enthalpy_kj_per_mol": 342}
{"substituent": "dimethylphosphoryl", "molecule": "CP(C)(=O)CCCCN", "product": "[CH2]CCP(C)(C)=O + [CH2]N", "bond_dissociation_enthalpy_kj_per_mol": 349}
{"substituent": "hydroxymethyl", "molecule": "NCCCCCO", "product": "[CH2]N + [CH2]CCCO", "bond_dissociation_enthalpy_kj_per_mol": 349}
{"substituent": "benzyl", "molecule": "NCCCCCc1ccccc1", "product": "[CH2]N + [CH2]CCCc1ccccc1", "bond_dissociation_enthalpy_kj_per_mol": 342}
{"substituent": "acetoxy", "molecule": "CC(=O)OCCCCN", "product": "[CH2]CCOC(C)=O + [CH2]N", "bond_dissociation_enthalpy_kj_per_mol": 345}
{"substituent": "trifluoromethyl", "molecule": "NCCCCC(F)(F)F", "product": "[CH2]N + [CH2]CCC(F)(F)F", "bond_dissociation_enthalpy_kj_per_mol": 344}
{"substituent": "amino", "molecule": "NCCCCN", "product": "[CH2]N + [CH2]CCN", "bond_dissociation_enthalpy_kj_per_mol": 341}
{"substituent": "methoxycarbonyl", "molecule": "COC(=O)CCCCN", "product": "[CH2]CCC(=O)OC + [CH2]N", "bond_dissociation_enthalpy_kj_per_mol": 344}
{"substituent": "chloro", "molecule": "NCCCCCl", "product": "[CH2]N + [CH2]CCCl", "bond_dissociation_enthalpy_kj_per_mol": 345}
{"substituent": "nitro", "molecule": "NCCCC[N+](=O)[O-]", "product": "[CH2]N + [CH2]CC[N+](=O)[O-]", "bond_dissociation_enthalpy_kj_per_mol": 349}
{"substituent": "hydroxy", "molecule": "NCCCCO", "product": "[CH2]N + [CH2]CCO", "bond_dissociation_enthalpy_kj_per_mol": 356}
{"substituent": "formyl", "molecule": "NCCCCC=O", "product": "[CH2]N + [CH2]CCC=O", "bond_dissociation_enthalpy_kj_per_mol": 344}
{"substituent": "methylsulfonyloxy", "molecule": "CS(=O)(=O)OCCCCN", "product": "[CH2]CCOS(C)(=O)=O + [CH2]N", "bond_dissociation_enthalpy_kj_per_mol": 349}
{"substituent": "fluoro", "molecule": "NCCCCF", "product": "[CH2]N + [CH2]CCF", "bond_dissociation_enthalpy_kj_per_mol": 343}
{"substituent": "ethyl", "molecule": "CCCCCCN", "product": "[CH2]CCCC + [CH2]N", "bond_dissociation_enthalpy_kj_per_mol": 341}
{"substituent": "methylsulfonyl", "molecule": "CS(=O)(=O)CCCCN", "product": "[CH2]CCS(C)(=O)=O + [CH2]N", "bond_dissociation_enthalpy_kj_per_mol": 347}
{"substituent": "dimethylamino", "molecule": "CN(C)CCCCN", "product": "[CH2]CCN(C)C + [CH2]N", "bond_dissociation_enthalpy_kj_per_mol": 343}
{"substituent": "H", "molecule": "CCCCN", "product": "[CH2]CC + [CH2]N", "bond_dissociation_enthalpy_kj_per_mol": 342}
{"substituent": "methoxy", "molecule": "COCCCCN", "product": "[CH2]CCOC + [CH2]N", "bond_dissociation_enthalpy_kj_per_mol": 343}
{"substituent": "vinyl", "molecule": "C=CCCCCN", "product": "[CH2]CCC=C + [CH2]N", "bond_dissociation_enthalpy_kj_per_mol": 342}
{"substituent": "aminomethyl", "molecule": "NCCCCCN", "product": "[CH2]N + [CH2]CCCN", "bond_dissociation_enthalpy_kj_per_mol": 342}
{"substituent": "acetyl", "molecule": "CC(=O)CCCCN", "product": "[CH2]CCC(C)=O + [CH2]N", "bond_dissociation_enthalpy_kj_per_mol": 345}
{"substituent": "isopropyl", "molecule": "CC(C)CCCCN", "product": "[CH2]CCC(C)C + [CH2]N", "bond_dissociation_enthalpy_kj_per_mol": 342}
{"substituent": "methylperoxy", "molecule": "COOCCCCN", "product": "[CH2]CCOOC + [CH2]N", "bond_dissociation_enthalpy_kj_per_mol": 342}

{"substituent": "diazomethyl", "molecule": "[N-]=[N+]=CCCC[N+](=O)[O-]", "product": "[N-]=[N+]=C[CH]CC[N+](=O)[O-] + [H]", "bond_dissociation_enthalpy_kj_per_mol": 310}
{"substituent": "methoxy", "molecule": "COCCC[N+](=O)[O-]", "product": "CO[CH]CC[N+](=O)[O-] + [H]", "bond_dissociation_enthalpy_kj_per_mol": 398}
{"substituent": "methyl", "molecule": "CCCC[N+](=O)[O-]", "product": "C[CH]CC[N+](=O)[O-] + [H]", "bond_dissociation_enthalpy_kj_per_mol": 415}
{"substituent": "carbamoyl", "molecule": "NC(=O)CCC[N+](=O)[O-]", "product": "NC(=O)[CH]CC[N+](=O)[O-] + [H]", "bond_dissociation_enthalpy_kj_per_mol": 400}
{"substituent": "methylthio", "molecule": "CSCCC[N+](=O)[O-]", "product": "CS[CH]CC[N+](=O)[O-] + [H]", "bond_dissociation_enthalpy_kj_per_mol": 386}
{"substituent": "azidocarbonyl", "molecule": "[N-]=[N+]=NC(=O)CCC[N+](=O)[O-]", "product": "[N-]=[N+]=NC(=O)[CH]CC[N+](=O)[O-] + [H]", "bond_dissociation_enthalpy_kj_per_mol": 395}
{"substituent": "ethynyl", "molecule": "C#CCCC[N+](=O)[O-]", "product": "C#C[CH]CC[N+](=O)[O-] + [H]", "bond_dissociation_enthalpy_kj_per_mol": 376}
{"substituent": "ethyl", "molecule": "CCCCC[N+](=O)[O-]", "product": "CC[CH]CC[N+](=O)[O-] + [H]", "bond_dissociation_enthalpy_kj_per_mol": 416}
{"substituent": "dimethylphosphoryl", "molecule": "CP(C)(=O)CCC[N+](=O)[O-]", "product": "CP(C)(=O)[CH]CC[N+](=O)[O-] + [H]", "bond_dissociation_enthalpy_kj_per_mol": 410}
{"substituent": "dimethylamino", "molecule": "CN(C)CCC[N+](=O)[O-]", "product": "CN(C)[CH]CC[N+](=O)[O-] + [H]", "bond_dissociation_enthalpy_kj_per_mol": 385}
{"substituent": "nitro", "molecule": "O=[N+]([O-])CCC[N+](=O)[O-]", "product": "O=[N+]([O-])[CH]CC[N+](=O)[O-] + [H]", "bond_dissociation_enthalpy_kj_per_mol": 399}
{"substituent": "cyano", "molecule": "N#CCCC[N+](=O)[O-]", "product": "N#C[CH]CC[N+](=O)[O-] + [H]", "bond_dissociation_enthalpy_kj_per_mol": 391}
{"substituent": "methylsulfonyl", "molecule": "CS(=O)(=O)CCC[N+](=O)[O-]", "product": "CS(=O)(=O)[CH]CC[N+](=O)[O-] + [H]", "bond_dissociation_enthalpy_kj_per_mol": 417}
{"substituent": "mercapto", "molecule": "O=[N+]([O-])CCCS", "product": "O=[N+]([O-])CC[CH]S + [H]", "bond_dissociation_enthalpy_kj_per_mol": 397}
{"substituent": "carboxy", "molecule": "O=C(O)CCC[N+](=O)[O-]", "product": "O=C(O)[CH]CC[N+](=O)[O-] + [H]", "bond_dissociation_enthalpy_kj_per_mol": 398}
{"substituent": "vinyl", "molecule": "C=CCCC[N+](=O)[O-]", "product": "C=C[CH]CC[N+](=O)[O-] + [H]", "bond_dissociation_enthalpy_kj_per_mol": 362}
{"substituent": "carboxymethyl", "molecule": "O=C(O)CCCC[N+](=O)[O-]", "product": "O=C(O)C[CH]CC[N+](=O)[O-] + [H]", "bond_dissociation_enthalpy_kj_per_mol": 419}
{"substituent": "propargyl", "molecule": "C#CCCCC[N+](=O)[O-]", "product": "C#CC[CH]CC[N+](=O)[O-] + [H]", "bond_dissociation_enthalpy_kj_per_mol": 418}
{"substituent": "formyl", "molecule": "O=CCCC[N+](=O)[O-]", "product": "O=C[CH]CC[N+](=O)[O-] + [H]", "bond_dissociation_enthalpy_kj_per_mol": 387}
{"substituent": "tert-butyl", "molecule": "CC(C)(C)CCC[N+](=O)[O-]", "product": "CC(C)(C)[CH]CC[N+](=O)[O-] + [H]", "bond_dissociation_enthalpy_kj_per_mol": 415}
{"substituent": "acetoxy", "molecule": "CC(=O)OCCC[N+](=O)[O-]", "product": "CC(=O)O[CH]CC[N+](=O)[O-] + [H]", "bond_dissociation_enthalpy_kj_per_mol": 413}
{"substituent": "hydroxymethyl", "molecule": "O=[N+]([O-])CCCCO", "product": "O=[N+]([O-])CC[CH]CO + [H]", "bond_dissociation_enthalpy_kj_per_mol": 415}
{"substituent": "cyclopropyl", "molecule": "O=[N+]([O-])CCCC1CC1", "product": "O=[N+]([O-])CC[CH]C1CC1 + [H]", "bond_dissociation_enthalpy_kj_per_mol": 407}
{"substituent": "fluoromethyl", "molecule": "O=[N+]([O-])CCCCF", "product": "O=[N+]([O-])CC[CH]CF + [H]", "bond_dissociation_enthalpy_kj_per_mol": 419}
{"substituent": "acetyl", "molecule": "CC(=O)CCC[N+](=O)[O-]", "product": "CC(=O)[CH]CC[N+](=O)[O-] + [H]", "bond_dissociation_enthalpy_kj_per_mol": 392}
{"substituent": "aminomethyl", "molecule": "NCCCC[N+](=O)[O-]", "product": "NC[CH]CC[N+](=O)[O-] + [H]", "bond_dissociation_enthalpy_kj_per_mol": 415}
{"substituent": "acetamido", "molecule": "CC(=O)NCCC[N+](=O)[O-]", "product": "CC(=O)N[CH]CC[N+](=O)[O-] + [H]", "bond_dissociation_enthalpy_kj_per_mol": 392}
{"substituent": "4-aminophenyl", "molecule": "Nc1ccc(CCC[N+](=O)[O-])cc1", "product": "Nc1ccc([CH]CC[N+](=O)[O-])cc1 + [H]", "bond_dissociation_enthalpy_kj_per_mol": 371}
{"substituent": "methoxycarbonyl", "molecule": "COC(=O)CCC[N+](=O)[O-]", "product": "COC(=O)[CH]CC[N+](=O)[O-] + [H]", "bond_dissociation_enthalpy_kj_per_mol": 400}
{"substituent": "trifluoromethyl", "molecule": "O=[N+]([O-])CCCC(F)(F)F", "product": "O=[N+]([O-])CC[CH]C(F)(F)F + [H]", "bond_dissociation_enthalpy_kj_per_mol": 428}
{"substituent": "H", "molecule": "CCC[N+](=O)[O-]", "product": "[CH2]CC[N+](=O)[O-] + [H]", "bond_dissociation_enthalpy_kj_per_mol": 427}
{"substituent": "phenyl", "molecule": "O=[N+]([O-])CCCc1ccccc1", "product": "O=[N+]([O-])CC[CH]c1ccccc1 + [H]", "bond_dissociation_enthalpy_kj_per_mol": 375}
{"substituent": "phosphono", "molecule": "O=[N+]([O-])CCCP(=O)(O)O", "product": "O=[N+]([O-])CC[CH]P(=O)(O)O + [H]", "bond_dissociation_enthalpy_kj_per_mol": 410}
{"substituent": "fluoro", "molecule": "O=[N+]([O-])CCCF", "product": "O=[N+]([O-])CC[CH]F + [H]", "bond_dissociation_enthalpy_kj_per_mol": 421}
{"substituent": "nitroamino", "molecule": "O=[N+]([O-])CCCN[N+](=O)[O-]", "product": "O=[N+]([O-])CC[CH]N[N+](=O)[O-] + [H]", "bond_dissociation_enthalpy_kj_per_mol": 395}
{"substituent": "hydroxy", "molecule": "O=[N+]([O-])CCCO", "product": "O=[N+]([O-])CC[CH]O + [H]", "bond_dissociation_enthalpy_kj_per_mol": 399}
{"substituent": "isopropyl", "molecule": "CC(C)CCC[N+](=O)[O-]", "product": "CC(C)[CH]CC[N+](=O)[O-] + [H]", "bond_dissociation_enthalpy_kj_per_mol": 417}
{"substituent": "chloro", "molecule": "O=[N+]([O-])CCCCl", "product": "O=[N+]([O-])CC[CH]Cl + [H]", "bond_dissociation_enthalpy_kj_per_mol": 410}
{"substituent": "benzyl", "molecule": "O=[N+]([O-])CCCCc1ccccc1", "product": "O=[N+]([O-])CC[CH]Cc1ccccc1 + [H]", "bond_dissociation_enthalpy_kj_per_mol": 414}
{"substituent": "methoxymethyl", "molecule": "COCCCC[N+](=O)[O-]", "product": "COC[CH]CC[N+](=O)[O-] + [H]", "bond_dissociation_enthalpy_kj_per_mol": 417}

### Deprotonation enthalpy

{"substituent": "methylthio", "molecule": "CSCOCC=O", "product": "CSCO[CH-]C=O", "deprotonation_enthalpy_kj_per_mol": 1497}
{"substituent": "ethynyl", "molecule": "C#CCOCC=O", "product": "C#CCO[CH-]C=O", "deprotonation_enthalpy_kj_per_mol": 1496}
{"substituent": "phenyl", "molecule": "O=CCOCc1ccccc1", "product": "O=C[CH-]OCc1ccccc1", "deprotonation_enthalpy_kj_per_mol": 1496}
{"substituent": "carbamoyl", "molecule": "NC(=O)COCC=O", "product": "NC(=O)CO[CH-]C=O", "deprotonation_enthalpy_kj_per_mol": 1436}
{"substituent": "fluoro", "molecule": "O=CCOCF", "product": "O=C[CH-]OCF", "deprotonation_enthalpy_kj_per_mol": 1488}
{"substituent": "mercapto", "molecule": "O=CCOCS", "product": "O=C[CH-]OCS", "deprotonation_enthalpy_kj_per_mol": 1492}
{"substituent": "vinyl", "molecule": "C=CCOCC=O", "product": "C=CCO[CH-]C=O", "deprotonation_enthalpy_kj_per_mol": 1505}
{"substituent": "ethyl", "molecule": "CCCOCC=O", "product": "CCCO[CH-]C=O", "deprotonation_enthalpy_kj_per_mol": 1514}
{"substituent": "acetoxy", "molecule": "CC(=O)OCOCC=O", "product": "CC(=O)OCO[CH-]C=O", "deprotonation_enthalpy_kj_per_mol": 1493}
{"substituent": "nitro", "molecule": "O=CCOC[N+](=O)[O-]", "product": "O=C[CH-]OC[N+](=O)[O-]", "deprotonation_enthalpy_kj_per_mol": 1454}
{"substituent": "silyl", "molecule": "O=CCOC[SiH3]", "product": "O=C[CH-]OC[SiH3]", "deprotonation_enthalpy_kj_per_mol": 1499}
{"substituent": "acetyl", "molecule": "CC(=O)COCC=O", "product": "CC(=O)CO[CH-]C=O", "deprotonation_enthalpy_kj_per_mol": 1470}
{"substituent": "H", "molecule": "COCC=O", "product": "CO[CH-]C=O", "deprotonation_enthalpy_kj_per_mol": 1517}
{"substituent": "methoxy", "molecule": "COCOCC=O", "product": "COCO[CH-]C=O", "deprotonation_enthalpy_kj_per_mol": 1502}
{"substituent": "benzyl", "molecule": "O=CCOCCc1ccccc1", "product": "O=C[CH-]OCCc1ccccc1", "deprotonation_enthalpy_kj_per_mol": 1491}
{"substituent": "dimethylamino", "molecule": "CN(C)COCC=O", "product": "CN(C)CO[CH-]C=O", "deprotonation_enthalpy_kj_per_mol": 1518}
{"substituent": "2-thienyl", "molecule": "O=CCOCc1cccs1", "product": "O=C[CH-]OCc1cccs1", "deprotonation_enthalpy_kj_per_mol": 1492}
{"substituent": "trifluoromethyl", "molecule": "O=CCOCC(F)(F)F", "product": "O=C[CH-]OCC(F)(F)F", "deprotonation_enthalpy_kj_per_mol": 1472}
{"substituent": "methylsulfonyl", "molecule": "CS(=O)(=O)COCC=O", "product": "CS(=O)(=O)CO[CH-]C=O", "deprotonation_enthalpy_kj_per_mol": 1462}
{"substituent": "acetamido", "molecule": "CC(=O)NCOCC=O", "product": "CC(=O)NCO[CH-]C=O", "deprotonation_enthalpy_kj_per_mol": 1447}
{"substituent": "aminomethyl", "molecule": "NCCOCC=O", "product": "NCCO[CH-]C=O", "deprotonation_enthalpy_kj_per_mol": 1491}
{"substituent": "cyclopropyl", "molecule": "O=CCOCC1CC1", "product": "O=C[CH-]OCC1CC1", "deprotonation_enthalpy_kj_per_mol": 1512}
{"substituent": "hydroxy", "molecule": "O=CCOCO", "product": "O=C[CH-]OCO", "deprotonation_enthalpy_kj_per_mol": 1454}
{"substituent": "methyl", "molecule": "CCOCC=O", "product": "CCO[CH-]C=O", "deprotonation_enthalpy_kj_per_mol": 1516}
{"substituent": "cyano", "molecule": "N#CCOCC=O", "product": "N#CCO[CH-]C=O", "deprotonation_enthalpy_kj_per_mol": 1462}
{"substituent": "tert-butyl", "molecule": "CC(C)(C)COCC=O", "product": "CC(C)(C)CO[CH-]C=O", "deprotonation_enthalpy_kj_per_mol": 1508}
{"substituent": "bromo", "molecule": "O=CCOCBr", "product": "O=C[CH-]OCBr", "deprotonation_enthalpy_kj_per_mol": 1467}
{"substituent": "dimethylphosphino", "molecule": "CP(C)COCC=O", "product": "CP(C)CO[CH-]C=O", "deprotonation_enthalpy_kj_per_mol": 1492}
{"substituent": "chloro", "molecule": "O=CCOCCl", "product": "O=C[CH-]OCCl", "deprotonation_enthalpy_kj_per_mol": 1475}
{"substituent": "propargyl", "molecule": "C#CCCOCC=O", "product": "C#CCCO[CH-]C=O", "deprotonation_enthalpy_kj_per_mol": 1495}
{"substituent": "isopropyl", "molecule": "CC(C)COCC=O", "product": "CC(C)CO[CH-]C=O", "deprotonation_enthalpy_kj_per_mol": 1522}
{"substituent": "methoxycarbonyl", "molecule": "COC(=O)COCC=O", "product": "COC(=O)CO[CH-]C=O", "deprotonation_enthalpy_kj_per_mol": 1496}
{"substituent": "amino", "molecule": "NCOCC=O", "product": "NCO[CH-]C=O", "deprotonation_enthalpy_kj_per_mol": 1486}
{"substituent": "hydroxymethyl", "molecule": "O=CCOCCO", "product": "O=C[CH-]OCCO", "deprotonation_enthalpy_kj_per_mol": 1458}